# Enthalpies of isomers of C13H13NO2, calculated (gas phase, 298.15 K, machine-learned potential, ±0.3 kcal/mol)

isomer: relative enthalpy (kcal/mol)
- C=C/C(=C\c1ccc([N+](=O)[O-])cc1)C1CC1: 0.3
- C=C/C(=C/c1ccc([N+](=O)[O-])cc1)C1CC1: 0.0